Computed conformers (isolated molecules, atoms numbered as in the SMILES, hydrogens last, ±0.004 eV)

C[C@H]1CCCC[C@H](N[C@H](N)C2CCC2)C1:

conformer: shape | relative energy (eV)
1: C6-C7-N8-C9 151°; C7-N8-C9-N10 -65°; N8-C9-N10-H31 -76°; N8-C9-C11-C12 -168° | 0.000
2: C6-C7-N8-C9 172°; C7-N8-C9-N10 -62°; N8-C9-N10-H31 53°; N8-C9-C11-C12 53° | 0.017
3: C6-C7-N8-C9 151°; C7-N8-C9-N10 -73°; N8-C9-N10-H31 176°; N8-C9-C11-C12 70° | 0.055
4: C6-C7-N8-C9 133°; C7-N8-C9-N10 -172°; N8-C9-N10-H31 70°; N8-C9-C11-C12 71° | 0.063
5: C6-C7-N8-C9 -74°; C7-N8-C9-N10 -90°; N8-C9-N10-H31 -170°; N8-C9-C11-C12 48° | 0.112

C[C@H]1CCCC[C@@H](N[C@H](N)C2CCC2)C1:

1: C6-C7-N8-C9 -77°; C7-N8-C9-N10 -75°; N8-C9-N10-H31 -62°; N8-C9-C11-C12 -72° | 0.000
2: C6-C7-N8-C9 -176°; C7-N8-C9-N10 -90°; N8-C9-N10-H31 74°; N8-C9-C11-C12 -66° | 0.070
3: C6-C7-N8-C9 -175°; C7-N8-C9-N10 -180°; N8-C9-N10-H31 53°; N8-C9-C11-C12 174° | 0.080
4: C6-C7-N8-C9 -173°; C7-N8-C9-N10 -93°; N8-C9-N10-H31 71°; N8-C9-C11-C12 51° | 0.089
5: C6-C7-N8-C9 -77°; C7-N8-C9-N10 -72°; N8-C9-N10-H31 180°; N8-C9-C11-C12 48° | 0.097

C[C@H]1CCCC[C@@H](N[C@@H](N)C2CCC2)C1:

1: C6-C7-N8-C9 -175°; C7-N8-C9-N10 55°; N8-C9-N10-H31 59°; N8-C9-C11-C12 63° | 0.000
2: C6-C7-N8-C9 -153°; C7-N8-C9-N10 65°; N8-C9-N10-H31 62°; N8-C9-C11-C12 63° | 0.020
3: C6-C7-N8-C9 -174°; C7-N8-C9-N10 67°; N8-C9-N10-H31 -66°; N8-C9-C11-C12 -48° | 0.046
4: C6-C7-N8-C9 -170°; C7-N8-C9-N10 48°; N8-C9-N10-H31 50°; N8-C9-C11-C12 179° | 0.054
5: C6-C7-N8-C9 -59°; C7-N8-C9-N10 171°; N8-C9-N10-H31 50°; N8-C9-C11-C12 78° | 0.093

C[C@H]1CCCC[C@H](NS(=O)(=O)c2cn[nH]c2)C[C@@H]1C:

1: C6-C7-N8-S9 123°; C7-N8-S9-O10 -175°; N8-S9-C12-C13 -75° | 0.000
2: C6-C7-N8-S9 109°; C7-N8-S9-O10 -176°; N8-S9-C12-C13 86° | 0.014
3: C6-C7-N8-S9 154°; C7-N8-S9-O10 -14°; N8-S9-C12-C13 -103° | 0.053
4: C6-C7-N8-S9 -75°; C7-N8-S9-O10 21°; N8-S9-C12-C13 -56° | 0.075
5: C6-C7-N8-S9 133°; C7-N8-S9-O10 173°; N8-S9-C12-C13 -90° | 0.109

C[C@H]1CCCC[C@H](S(=O)(=O)c2cnccn2)C1:

1: C6-C7-S8-O9 -78°; C7-S8-C11-C12 130° | 0.000
2: C6-C7-S8-O9 176°; C7-S8-C11-C12 -134° | 0.008
3: C6-C7-S8-O9 -71°; C7-S8-C11-C12 129° | 0.010
4: C6-C7-S8-O9 39°; C7-S8-C11-C12 -105° | 0.040
5: C6-C7-S8-O9 -51°; C7-S8-C11-C12 -133° | 0.059

C[C@H]1CCCC[C@@H](S(=O)(=O)c2cnccn2)C1:

1: C6-C7-S8-O9 52°; C7-S8-C11-C12 133° | 0.000
2: C6-C7-S8-O9 50°; C7-S8-C11-C12 132° | 0.000
3: C6-C7-S8-O9 -60°; C7-S8-C11-C12 -132° | 0.001
4: C6-C7-S8-O9 -57°; C7-S8-C11-C12 -131° | 0.013
5: C6-C7-S8-O9 176°; C7-S8-C11-C12 -112° | 0.061